Proton affinities of C#CC=CCC(N)=O, calculated (gas phase, 298.15 K, from a machine-learned potential, ±0.5 kcal/mol)

ion formed,atom,proton affinity (kcal/mol)
C#CC=CCC(N)=[OH+],O,213.8